Conformers of O=C(O)CC(=O)c1ccc([N+](=O)[O-])cc1, calculated (gas phase, atoms numbered as in the SMILES, hydrogens last, from a machine-learned potential, ±0.004 eV)

conformer: shape | relative energy (eV)
1: O1-C2-O3-H16 0°; O1-C2-C4-C5 -125°; C2-C4-C5-O6 -118°; C4-C5-C7-C8 -175°; C9-C10-N11-O12 3° | 0.000
2: O1-C2-O3-H16 1°; O1-C2-C4-C5 2°; C2-C4-C5-O6 -109°; C4-C5-C7-C8 3°; C9-C10-N11-O12 -179° | 0.013
3: O1-C2-O3-H16 3°; O1-C2-C4-C5 -96°; C2-C4-C5-O6 -1°; C4-C5-C7-C8 -179°; C9-C10-N11-O12 -179° | 0.019
4: O1-C2-O3-H16 180°; O1-C2-C4-C5 180°; C2-C4-C5-O6 1°; C4-C5-C7-C8 180°; C9-C10-N11-O12 179°; hydrogen bond O3-H···O6 1.73 Å | 0.026